Enthalpies of homolysis (calculated, isolated molecules, 298.15 K, ±2 kJ/mol):

CC(=O)NC1CCCCC1C(C)C

bond: radicals formed | enthalpy of homolysis (kJ/mol)
C-C: [CH3] + CC(C)C1CCCCC1N[C]=O | 368.1
C-N: C[C]=O + CC(C)C1CCCCC1[NH] | 406.3
C-N: CC([NH])=O + CC(C)C1[CH]CCCC1 | 403.9
C-C: CC(=O)NC1[CH]CCCC1 + C[CH]C | 360.2
C-C: C[CH]C1CCCCC1NC(C)=O + [CH3] | 364.7
C-H: [CH2]C(=O)NC1CCCCC1C(C)C + [H] | 411.8
N-H: CC(=O)[N]C1CCCCC1C(C)C + [H] | 445.7
C-H: CC(=O)N[C]1CCCCC1C(C)C + [H] | 403.4
C-H: CC(=O)NC1[CH]CCCC1C(C)C + [H] | 415.0
C-H: CC(=O)NC1C[CH]CCC1C(C)C + [H] | 414.8
C-H: CC(=O)NC1CC[CH]CC1C(C)C + [H] | 415.6
C-H: CC(=O)NC1CCC[CH]C1C(C)C + [H] | 411.8
C-H: CC(=O)NC1CCCC[C]1C(C)C + [H] | 408.4
C-H: C[C](C)C1CCCCC1NC(C)=O + [H] | 399.3
C-H: [CH2]C(C)C1CCCCC1NC(C)=O + [H] | 422.6

FC(F)(F)CNCC(F)(F)F

C-F: [F] + F[C](F)CNCC(F)(F)F | 534.9
C-C: F[C](F)F + [CH2]NCC(F)(F)F | 387.0
C-N: [CH2]C(F)(F)F + [NH]CC(F)(F)F | 357.6
C-H: FC(F)(F)[CH]NCC(F)(F)F + [H] | 387.3
N-H: FC(F)(F)C[N]CC(F)(F)F + [H] | 408.8

CCC#CCO

C-C: [CH3] + [CH2]C#CCO | 329.2
C-C: [CH2]C + [C]#CCO | 520.4
C-C: [C]#CCC + [CH2]O | 498.3
C-O: [CH2]C#CCC + [OH] | 337.3
C-H: [CH2]CC#CCO + [H] | 428.2
C-H: C[CH]C#CCO + [H] | 370.0
C-H: CCC#C[CH]O + [H] | 349.9
O-H: CCC#CC[O] + [H] | 443.5

COc1ncccc1F

C-O: [CH3] + [O]c1ncccc1F | 299.7
C-O: C[O] + Fc1[c]nccc1 | 430.1
C-F: COc1[c]cccn1 + [F] | 520.4
C-H: [CH2]Oc1ncccc1F + [H] | 413.2
C-H: COc1n[c]ccc1F + [H] | 456.8
C-H: COc1nc[c]cc1F + [H] | 479.2
C-H: COc1ncc[c]c1F + [H] | 481.2